**Calculated conformers (gas phase, atoms numbered as in the SMILES, hydrogens last, machine-learned potential, ±0.004 eV)**

**NC[C@@H](N)C(=O)OCC=O**

{"conformer": "1", "shape": "H11-N1-C2-C3 -48°; N1-C2-C3-N4 61°; C2-C3-N4-H16 76°; C2-C3-C5-O6 -98°; C3-C5-O7-C8 -171°", "energy_above_the_lowest_ev": 0.000}
{"conformer": "2", "shape": "H11-N1-C2-C3 63°; N1-C2-C3-N4 -59°; C2-C3-N4-H16 -173°; C2-C3-C5-O6 72°; C3-C5-O7-C8 172°; hydrogen bond N1-H···O10 2.28 Å", "energy_above_the_lowest_ev": 0.027}
{"conformer": "3", "shape": "H11-N1-C2-C3 72°; N1-C2-C3-N4 174°; C2-C3-N4-H16 69°; C2-C3-C5-O6 -81°; C3-C5-O7-C8 -173°; hydrogen bond N1-H···O10 2.24 Å", "energy_above_the_lowest_ev": 0.031}
{"conformer": "4", "shape": "H11-N1-C2-C3 -47°; N1-C2-C3-N4 61°; C2-C3-N4-H16 71°; C2-C3-C5-O6 98°; C3-C5-O7-C8 -174°", "energy_above_the_lowest_ev": 0.050}
{"conformer": "5", "shape": "H11-N1-C2-C3 79°; N1-C2-C3-N4 58°; C2-C3-N4-H16 71°; C2-C3-C5-O6 81°; C3-C5-O7-C8 170°", "energy_above_the_lowest_ev": 0.072}

**NC[C@@H](N)C(=O)OCO**

{"conformer": "1", "shape": "H10-N1-C2-C3 159°; N1-C2-C3-N4 -62°; C2-C3-N4-H15 52°; C2-C3-C5-O6 12°; C3-C5-O7-C8 179°; hydrogen bond O9-H···O6 2.22 Å", "energy_above_the_lowest_ev": 0.000}
{"conformer": "2", "shape": "H10-N1-C2-C3 -176°; N1-C2-C3-N4 63°; C2-C3-N4-H15 83°; C2-C3-C5-O6 -106°; C3-C5-O7-C8 -179°; hydrogen bond O9-H···O6 2.21 Å", "energy_above_the_lowest_ev": 0.003}
{"conformer": "3", "shape": "H10-N1-C2-C3 76°; N1-C2-C3-N4 57°; C2-C3-N4-H15 -35°; C2-C3-C5-O6 -99°; C3-C5-O7-C8 -177°; hydrogen bond O9-H···O6 2.21 Å", "energy_above_the_lowest_ev": 0.036}
{"conformer": "4", "shape": "H10-N1-C2-C3 76°; N1-C2-C3-N4 57°; C2-C3-N4-H15 82°; C2-C3-C5-O6 -99°; C3-C5-O7-C8 -176°; hydrogen bond O9-H···O6 2.22 Å", "energy_above_the_lowest_ev": 0.048}
{"conformer": "5", "shape": "H10-N1-C2-C3 66°; N1-C2-C3-N4 171°; C2-C3-N4-H15 75°; C2-C3-C5-O6 -89°; C3-C5-O7-C8 -175°; hydrogen bond O9-H···O6 2.22 Å", "energy_above_the_lowest_ev": 0.078}

19
NC[C@@H](N)C(=O)OCO conformer 1, 0.000 eV
N 2.2363 -0.5330 0.8354
C 1.3799 0.4798 1.4507
C 0.3897 1.0037 0.4224
N 1.1133 1.6335 -0.6688
C -0.5477 -0.1142 -0.0118
O -0.6505 -1.1923 0.5321
O -1.2899 0.2365 -1.0714
C -2.1823 -0.7969 -1.5309
O -3.1946 -1.0539 -0.6308
H 3.0915 -0.6419 1.3601
H 1.7611 -1.4256 0.8424
H 0.8369 0.1160 2.3254
H 2.0001 1.3210 1.7537
H -0.2487 1.7548 0.8972
H 1.8136 0.9787 -0.9973
H 0.4919 1.8431 -1.4373
H -2.6252 -0.3943 -2.4333
H -1.5793 -1.6796 -1.7389
H -2.7962 -1.5353 0.1011

19
NC[C@@H](N)C(=O)OCO conformer 2, 0.003 eV
N 2.2981 -1.7658 -0.3943
C 1.0204 -1.1063 -0.6124
C 0.9028 0.0494 0.3805
N 1.9469 1.0228 0.1163
C -0.4910 0.6392 0.2892
O -0.7517 1.7007 -0.2303
O -1.4184 -0.1702 0.8142
C -2.7639 0.3398 0.7196
O -3.2060 0.4141 -0.5840
H 2.4445 -2.4920 -1.0811
H 3.0354 -1.0815 -0.5076
H 0.8939 -0.6965 -1.6238
H 0.2139 -1.8164 -0.4363
H 1.0397 -0.3651 1.3791
H 1.6422 1.6388 -0.6285
H 2.0947 1.6111 0.9246
H -2.7817 1.3077 1.2190
H -3.3685 -0.3905 1.2426
H -2.7514 1.1607 -0.9866

19
NC[C@@H](N)C(=O)OCO conformer 3, 0.036 eV
N 2.0417 -1.9604 0.5340
C 0.7451 -1.3217 0.3308
C 0.9773 0.1241 -0.1364
N 1.7687 0.2339 -1.3434
C -0.3688 0.7643 -0.3568
O -0.9036 0.8782 -1.4357
O -0.9433 1.1384 0.7935
C -2.2586 1.7038 0.6297
O -3.1776 0.7739 0.1901
H 2.4591 -1.6424 1.3990
H 1.9362 -2.9618 0.6107
H 0.2225 -1.8583 -0.4626
H 0.1059 -1.3198 1.2186
H 1.4698 0.6628 0.6769
H 2.4615 -0.5044 -1.3346
H 1.1682 0.0987 -2.1474
H -2.1682 2.5498 -0.0497
H -2.5448 2.0195 1.6252
H -2.9910 0.6216 -0.7420

19
NC[C@@H](N)C(=O)OCO conformer 4, 0.048 eV
N 2.2258 1.5633 1.0961
C 0.8663 1.2002 0.7099
C 0.8693 -0.2529 0.2092
N 1.3706 -1.2086 1.1734
C -0.5392 -0.6227 -0.1791
O -1.2963 -1.2569 0.5186
O -0.8814 -0.1258 -1.3748
C -2.2559 -0.3744 -1.7342
O -2.4998 -1.7083 -1.9768
H 2.7899 1.7410 0.2753
H 2.2275 2.4122 1.6432
H 0.4355 1.8491 -0.0590
H 0.2339 1.2566 1.5974
H 1.4780 -0.2918 -0.6978
H 0.6274 -1.4534 1.8158
H 2.1157 -0.7681 1.6988
H -2.3984 0.1700 -2.6595
H -2.8797 0.0226 -0.9340
H -2.4892 -2.1523 -1.1226